## Bond lengths and angles, computed (isolated molecules, atoms numbered as in the SMILES, hydrogens last)

### O[C@@H]1CC[C@@H](F)CC1

bond,length (Å)
O1-C2,1.429
C2-C3,1.518
C3-C4,1.525
C4-C5,1.514
C5-F6,1.404
C5-C7,1.514
C7-C8,1.526
C8-C2,1.524

angle,value (degrees)
O1-C2-C3,106.6
O1-C2-C8,111.4
C3-C2-C8,110.9
C2-C3-C4,111.6
C3-C4-C5,111.4
C4-C5-F6,108.4
C4-C5-C7,112.2
F6-C5-C7,108.2
C5-C7-C8,111.4
C7-C8-C2,111.7

### S[C@@H]1CC[C@H](Cc2ccccc2)CC1

bond,length (Å)
S1-C2,1.829
C2-C3,1.528
C3-C4,1.525
C4-C5,1.526
C5-C6,1.532
C6-C7,1.503
C7:C8,1.396
C8:C9,1.389
C9:C10,1.392
C10:C11,1.390
C11:C12,1.392
C5-C13,1.526
C13-C14,1.524
C14-C2,1.527
C12:C7,1.394

angle,value (degrees)
S1-C2-C3,108.0
S1-C2-C14,112.6
C3-C2-C14,110.6
C2-C3-C4,112.6
C3-C4-C5,111.5
C4-C5-C6,111.8
C4-C5-C13,110.1
C6-C5-C13,110.7
C5-C6-C7,113.1
C6-C7-C8,120.1
C6-C7-C12,121.5
C8-C7-C12,118.4
C7-C8-C9,121.0
C8-C9-C10,120.1

### C#C[C@H]1CC[C@H](C(=O)OC)C1

bond,length (Å)
C1#C2,1.206
C2-C3,1.464
C3-C4,1.534
C4-C5,1.527
C5-C6,1.557
C6-C7,1.506
C7=O8,1.206
C7-O9,1.344
O9-C10,1.431
C6-C11,1.539
C11-C3,1.538

angle,value (degrees)
C1-C2-C3,178.6
C2-C3-C4,111.2
C2-C3-C11,111.6
C4-C3-C11,101.9
C3-C4-C5,103.2
C4-C5-C6,104.7
C5-C6-C7,109.3
C5-C6-C11,105.7
C7-C6-C11,112.1
C6-C7-O8,125.8
C6-C7-O9,111.1
O8-C7-O9,123.0
C7-O9-C10,114.5
C6-C11-C3,105.5